Computed conformers (isolated molecules, atoms numbered as in the SMILES, hydrogens last, from a machine-learned potential, ±0.004 eV):

CCO[C@]12CNC[C@@H]1CC[C@H](N(C)c1cc(C(C)=O)n(C)c1)N2

conformer: shape, relative energy (eV)
1: C1-C2-O3-C4 -159°; C2-O3-C4-C5 -66°; C10-C11-N12-C13 -59°; C11-N12-C14-C15 -47°; C15-C16-C17-C18 0°, 0.000
2: C1-C2-O3-C4 -158°; C2-O3-C4-C5 -64°; C10-C11-N12-C13 -59°; C11-N12-C14-C15 38°; C15-C16-C17-C18 0°, 0.002
3: C1-C2-O3-C4 -164°; C2-O3-C4-C5 -67°; C10-C11-N12-C13 13°; C11-N12-C14-C15 -152°; C15-C16-C17-C18 -2°; O3 on C4 axial; C5 on C4 equatorial; C7 on C8 equatorial; N12 on C11 axial, 0.074
4: C1-C2-O3-C4 -160°; C2-O3-C4-C5 -66°; C10-C11-N12-C13 161°; C11-N12-C14-C15 81°; C15-C16-C17-C18 0°; O3 on C4 axial; C5 on C4 equatorial; C7 on C8 equatorial; N12 on C11 axial, 0.088
5: C1-C2-O3-C4 -161°; C2-O3-C4-C5 -66°; C10-C11-N12-C13 161°; C11-N12-C14-C15 -88°; C15-C16-C17-C18 -1°; O3 on C4 axial; C5 on C4 equatorial; C7 on C8 equatorial; N12 on C11 axial, 0.104

C1C[C@H]2COCS[C@H]2CCS1

1: C2 on C3 equatorial; C9 on C8 axial, 0.000
2: differs in other angles, 0.041
3: differs in other angles, 0.096
4: differs in other angles, 0.100

C1C[C@H]2COCS[C@@H]2CCS1

1: C2 on C3 equatorial; C9 on C8 equatorial, 0.000
2: C2 on C3 equatorial; C9 on C8 equatorial, 0.029
3: C2 on C3 equatorial; C9 on C8 equatorial, 0.032
4: C2 on C3 equatorial; C9 on C8 equatorial, 0.074
5: differs in other angles, 0.190